**Reaction thermochemistry (computed, isolated molecules, 298.15 K, ±0.6 kcal/mol)**

reaction	heat of reaction (kcal/mol)	ΔG (kcal/mol)
C=CC1CCN(C=C)C1 + [H][H] ⇌ C=CC1CCN(CC)C1	-24.7	-15.9
C=CC1CCN(C=O)C1 + Br ⇌ CC(Br)C1CCN(C=O)C1	-19.6	-8.4
C=CC1CCN(CN)C1 + [H][H] ⇌ CCC1CCN(CN)C1	-30.0	-21.3
C=CC1CCN(Cc2ccccc2)C1 + ClCl ⇌ C=CC1CCN(Cc2ccccc2Cl)C1 + Cl	-29.0	-28.3
C=CC1CCN(Cl)C1 + Cl ⇌ CC(Cl)C1CCN(Cl)C1	-17.9	-6.4
C=CC1CCN(S(C)(=O)=O)C1 + Cl ⇌ CS(=O)(=O)N1CCC(CCCl)C1	-14.1	-2.9
C=CN1CCC(C(C)(C)C)C1 + C ⇌ C=CN1CCC(C)C1 + CC(C)C	3.8	1.3
C=CN1CCC(C)C1 + Cl ⇌ CC1CCN(CCCl)C1	-8.5	2.0